Enthalpies of isomers, computed (gas phase, 298.15 K):

C14H15N7O2S (±1 kcal/mol):

isomer	relative enthalpy (kcal/mol)
CNc1cccc2ccc(NN)c(S(=O)(=O)Nc3nccnn3)c12	10.4
C=C[C@H](Sc1nnn(C#N)n1)c1cc(C(=O)OC)nc(C(C)C)n1	22.5
C=C[C@]1(NO)SCC[C@]1(/C=C/c1ncnc2nncnc12)/C=N/O	84.1
COC(=O)c1[nH]nc2nc(C)c(SCc3cc(NN)cnn3)cc12	0.0

C9H14O (±0.2 kcal/mol):

isomer	relative enthalpy (kcal/mol)
C=C(C)/C=C/C=C/COC	0.0
C=C(C)/C=C\C=C/COC	6.2
C=C(C)/C=C\C=C\COC	4.0
C=C(C)/C=C/C=C\COC	1.4